**Effects of one substituent, computed (gas phase, 298.15 K, ±2 kJ/mol)**

**Bond dissociation enthalpy**

substituent: molecule | product | bond dissociation enthalpy (kJ/mol)
- aminomethyl: NCc1ccc([N+](=O)[O-])[nH]1 | NCc1c[c]c([N+](=O)[O-])[nH]1 + [H] | 507.4
- methylthio: CSc1ccc([N+](=O)[O-])[nH]1 | CSc1c[c]c([N+](=O)[O-])[nH]1 + [H] | 507.4
- isopropyl: CC(C)c1ccc([N+](=O)[O-])[nH]1 | CC(C)c1c[c]c([N+](=O)[O-])[nH]1 + [H] | 507.8
- amino: Nc1ccc([N+](=O)[O-])[nH]1 | Nc1c[c]c([N+](=O)[O-])[nH]1 + [H] | 508.0
- methyl: Cc1ccc([N+](=O)[O-])[nH]1 | Cc1c[c]c([N+](=O)[O-])[nH]1 + [H] | 508.2
- phenyl: O=[N+]([O-])c1ccc(-c2ccccc2)[nH]1 | O=[N+]([O-])c1[c]cc(-c2ccccc2)[nH]1 + [H] | 508.7
- H: O=[N+]([O-])c1ccc[nH]1 | O=[N+]([O-])c1[c]cc[nH]1 + [H] | 508.7
- methoxycarbonyl: COC(=O)c1ccc([N+](=O)[O-])[nH]1 | COC(=O)c1c[c]c([N+](=O)[O-])[nH]1 + [H] | 509.3
- acetamido: CC(=O)Nc1ccc([N+](=O)[O-])[nH]1 | CC(=O)Nc1c[c]c([N+](=O)[O-])[nH]1 + [H] | 509.5
- carboxy: O=C(O)c1ccc([N+](=O)[O-])[nH]1 | O=C(O)c1c[c]c([N+](=O)[O-])[nH]1 + [H] | 509.9
- nitro: O=[N+]([O-])c1ccc([N+](=O)[O-])[nH]1 | O=[N+]([O-])c1[c]cc([N+](=O)[O-])[nH]1 + [H] | 511.7
- cyano: N#Cc1ccc([N+](=O)[O-])[nH]1 | N#Cc1c[c]c([N+](=O)[O-])[nH]1 + [H] | 512.2

substituent: molecule | product | bond dissociation enthalpy (kJ/mol)
- H: O=CCC(=O)O | [CH]=O + [CH2]C(=O)O | 324.1
- formyl: O=CC(=O)CC(=O)O | O=[C]C=O + [CH2]C(=O)O | 324.6
- methyl: CC(=O)CC(=O)O | C[C]=O + [CH2]C(=O)O | 326.6
- isopropyl: CC(C)C(=O)CC(=O)O | CC(C)[C]=O + [CH2]C(=O)O | 327.4
- 4-(trifluoromethyl)phenyl: O=C(O)CC(=O)c1ccc(C(F)(F)F)cc1 | [CH2]C(=O)O + O=[C]c1ccc(C(F)(F)F)cc1 | 328.2
- chloro: O=C(O)CC(=O)Cl | [CH2]C(=O)O + O=[C]Cl | 329.3
- 4-pyridyl: O=C(O)CC(=O)c1ccncc1 | [CH2]C(=O)O + O=[C]c1ccncc1 | 329.5
- 4-aminophenyl: Nc1ccc(C(=O)CC(=O)O)cc1 | Nc1ccc([C]=O)cc1 + [CH2]C(=O)O | 331.7
- difluoromethyl: O=C(O)CC(=O)C(F)F | [CH2]C(=O)O + O=[C]C(F)F | 337.7
- carboxy: O=C(O)CC(=O)C(=O)O | [CH2]C(=O)O + O=[C]C(=O)O | 340.2
- acetamido: CC(=O)NC(=O)CC(=O)O | CC(=O)N[C]=O + [CH2]C(=O)O | 344.9
- fluoro: O=C(O)CC(=O)F | [CH2]C(=O)O + O=[C]F | 369.3

**Deprotonation enthalpy**

substituent: molecule | product | deprotonation enthalpy (kJ/mol)
- nitro: N#CCC(=O)Nc1cccc([N+](=O)[O-])c1 | N#CCC(=O)[N-]c1cccc([N+](=O)[O-])c1 | 1368.8
- methylsulfonyl: CS(=O)(=O)c1cccc(NC(=O)CC#N)c1 | CS(=O)(=O)c1cccc([N-]C(=O)CC#N)c1 | 1372.2
- carbamoyl: N#CCC(=O)Nc1cccc(C(N)=O)c1 | N#CCC(=O)[N-]c1cccc(C(N)=O)c1 | 1385.9
- acetyl: CC(=O)c1cccc(NC(=O)CC#N)c1 | CC(=O)c1cccc([N-]C(=O)CC#N)c1 | 1388.1
- carboxy: N#CCC(=O)Nc1cccc(C(=O)O)c1 | N#CCC(=O)[N-]c1cccc(C(=O)O)c1 | 1391.5
- acetoxy: CC(=O)Oc1cccc(NC(=O)CC#N)c1 | CC(=O)Oc1cccc([N-]C(=O)CC#N)c1 | 1394.4
- fluoro: N#CCC(=O)Nc1cccc(F)c1 | N#CCC(=O)[N-]c1cccc(F)c1 | 1397.3
- ethynyl: C#Cc1cccc(NC(=O)CC#N)c1 | C#Cc1cccc([N-]C(=O)CC#N)c1 | 1398.7
- hydroxy: N#CCC(=O)Nc1cccc(O)c1 | N#CCC(=O)[N-]c1cccc(O)c1 | 1405.1
- methoxy: COc1cccc(NC(=O)CC#N)c1 | COc1cccc([N-]C(=O)CC#N)c1 | 1409.9
- H: N#CCC(=O)Nc1ccccc1 | N#CCC(=O)[N-]c1ccccc1 | 1413.9
- isopropyl: CC(C)c1cccc(NC(=O)CC#N)c1 | CC(C)c1cccc([N-]C(=O)CC#N)c1 | 1415.0